## Proton affinities (calculated, gas phase, 298.15 K, from a machine-learned potential, ±0.4 kcal/mol)

### C#CCCC#N

ion formed	atom	proton affinity (kcal/mol)
C#CCCC#[NH+]	N	189.1

### C#CCCC(C)=O

ion formed	atom	proton affinity (kcal/mol)
C#CCCC(C)=[OH+]	O	201.9